Conformers, calculated (gas phase, atoms numbered as in the SMILES, hydrogens last, machine-learned potential, ±0.4 kJ/mol)

C=C(/C=C\C(C)(C)C)S(C)(=O)=O:

conformer  shape                                                   relative energy (kJ/mol)
1          C1-C2-C3-C4 94°; C3-C4-C5-C6 109°; C1-C2-S9-C10 118°    0.0
2          C1-C2-C3-C4 -59°; C3-C4-C5-C6 -148°; C1-C2-S9-C10 117°  0.0

CCC(=O)C(=O)CCCO:

conformer  shape                                                                                                                       relative energy (kJ/mol)
1          C1-C2-C3-O4 -4°; C2-C3-C5-O6 22°; C3-C5-C7-C8 58°; C5-C7-C8-C9 56°; C7-C8-C9-O10 -67°                                       0.0
2          C1-C2-C3-O4 1°; C2-C3-C5-O6 -16°; C3-C5-C7-C8 -99°; C5-C7-C8-C9 66°; C7-C8-C9-O10 -66°                                      0.3
3          C1-C2-C3-O4 0°; C2-C3-C5-O6 6°; C3-C5-C7-C8 174°; C5-C7-C8-C9 -82°; C7-C8-C9-O10 51°; hydrogen bond O10-H···O6 2.27 Å       1.0
4          C1-C2-C3-O4 109°; C2-C3-C5-O6 -18°; C3-C5-C7-C8 102°; C5-C7-C8-C9 -64°; C7-C8-C9-O10 -59°; hydrogen bond O10-H···O4 2.03 Å  2.2

C=CC/C=C/[C@@H](Cc1ccccc1)OC=C:

conformer  shape                                                                                      relative energy (kJ/mol)
1          C1-C2-C3-C4 -123°; C2-C3-C4-C5 115°; C4-C5-C6-C7 96°; C5-C6-C7-C8 -68°; C6-C7-C8-C9 -83°   0.0
2          C1-C2-C3-C4 120°; C2-C3-C4-C5 115°; C4-C5-C6-C7 110°; C5-C6-C7-C8 -70°; C6-C7-C8-C9 93°    1.4
3          C1-C2-C3-C4 -120°; C2-C3-C4-C5 -116°; C4-C5-C6-C7 -107°; C5-C6-C7-C8 58°; C6-C7-C8-C9 79°  2.8
4          C1-C2-C3-C4 118°; C2-C3-C4-C5 117°; C4-C5-C6-C7 -111°; C5-C6-C7-C8 -171°; C6-C7-C8-C9 91°  2.8
5          C1-C2-C3-C4 118°; C2-C3-C4-C5 120°; C4-C5-C6-C7 -119°; C5-C6-C7-C8 -66°; C6-C7-C8-C9 -77°  4.1